# Computed bond dissociation enthalpies (gas phase, 298.15 K, from a machine-learned potential, ±0.4 kcal/mol)

## COCOCCF

| bond | radicals formed | bond dissociation enthalpy (kcal/mol) |
| --- | --- | --- |
| C-O | [CH3] (methyl radical) + [O]COCCF | 83.4 |
| C-O | COC[O] + [CH2]CF | 85.2 |
| C-C | [CH2]OCOC + [CH2]F | 88.9 |
| C-O | C[O] (methoxy radical) + [CH2]OCCF | 89.3 |
| C-O | [CH2]OC + [O]CCF | 89.6 |
| C-H | COCO[CH]CF + [H] (hydrogen atom) | 94.5 |
| C-H | [CH2]OCOCCF + [H] (hydrogen atom) | 97.2 |
| C-H | CO[CH]OCCF + [H] (hydrogen atom) | 97.4 |
| C-H | COCOC[CH]F + [H] (hydrogen atom) | 100.3 |
| C-F | [CH2]COCOC + [F] (fluorine atom) | 112.7 |

## COCOCN

| bond | radicals formed | bond dissociation enthalpy (kcal/mol) |
| --- | --- | --- |
| C-O | [CH3] (methyl radical) + NCOC[O] | 83.3 |
| C-O | COC[O] + [CH2]N | 83.3 |
| C-O | [CH2]OC + NC[O] | 88.3 |
| C-O | C[O] (methoxy radical) + [CH2]OCN | 88.4 |
| C-N | [CH2]OCOC + [NH2] (amino radical) | 88.7 |
| C-H | COCO[CH]N + [H] (hydrogen atom) | 96.3 |
| C-H | [CH2]OCOCN + [H] (hydrogen atom) | 97.0 |
| C-H | CO[CH]OCN + [H] (hydrogen atom) | 97.4 |
| N-H | COCOC[NH] + [H] (hydrogen atom) | 102.4 |

## COCOCO

| bond | radicals formed | bond dissociation enthalpy (kcal/mol) |
| --- | --- | --- |
| C-O | [CH3] (methyl radical) + [O]COCO | 83.3 |
| C-O | [CH2]OC + [O]CO | 87.9 |
| C-O | COC[O] + [CH2]O | 88.8 |
| C-O | C[O] (methoxy radical) + [CH2]OCO | 89.7 |
| C-H | CO[CH]OCO + [H] (hydrogen atom) | 97.0 |
| C-H | [CH2]OCOCO + [H] (hydrogen atom) | 98.0 |
| C-H | COCO[CH]O + [H] (hydrogen atom) | 98.1 |
| C-O | [CH2]OCOC + [OH] (hydroxyl radical) | 98.5 |
| O-H | COCOC[O] + [H] (hydrogen atom) | 105.3 |

## COCOCOC

| bond | radicals formed | bond dissociation enthalpy (kcal/mol) |
| --- | --- | --- |
| C-O | [CH3] (methyl radical) + COCOC[O] | 82.9 |
| C-O | [CH2]OC + COC[O] | 87.7 |
| C-O | C[O] (methoxy radical) + [CH2]OCOC | 89.0 |
| C-H | [CH2]OCOCOC + [H] (hydrogen atom) | 97.1 |
| C-H | CO[CH]OCOC + [H] (hydrogen atom) | 99.1 |

## COCOCS

| bond | radicals formed | bond dissociation enthalpy (kcal/mol) |
| --- | --- | --- |
| C-S | [CH2]OCOC + [SH] (sulfanyl radical) | 73.1 |
| C-O | COC[O] + [CH2]S | 79.7 |
| C-O | [CH3] (methyl radical) + [O]COCS | 82.9 |
| S-H | COCOC[S] + [H] (hydrogen atom) | 87.1 |
| C-O | [CH2]OC + [O]CS | 88.8 |
| C-O | C[O] (methoxy radical) + [CH2]OCS | 89.6 |
| C-H | COCO[CH]S + [H] (hydrogen atom) | 95.1 |
| C-H | [CH2]OCOCS + [H] (hydrogen atom) | 97.2 |
| C-H | CO[CH]OCS + [H] (hydrogen atom) | 98.0 |

## CP(C)COCOCF

| bond | radicals formed | bond dissociation enthalpy (kcal/mol) |
| --- | --- | --- |
| C-P | C[P]C + [CH2]OCOCF | 69.6 |
| C-P | [CH3] (methyl radical) + C[P]COCOCF | 75.9 |
| C-O | [CH2]P(C)C + [O]COCF | 78.5 |
| C-O | CP(C)C[O] + [CH2]OCF | 82.5 |
| C-O | [CH2]OCP(C)C + [O]CF | 86.8 |
| C-O | CP(C)COC[O] + [CH2]F | 93.1 |
| C-H | CP(C)[CH]OCOCF + [H] (hydrogen atom) | 93.2 |
| C-H | CP(C)CO[CH]OCF + [H] (hydrogen atom) | 98.4 |
| C-H | [CH2]P(C)COCOCF + [H] (hydrogen atom) | 98.6 |
| C-H | CP(C)COCO[CH]F + [H] (hydrogen atom) | 100.3 |
| C-F | [CH2]OCOCP(C)C + [F] (fluorine atom) | 116.0 |